A distorted molecule: calculated positions (Å) and forces (eV/Å, ±0.009); atoms in the order of the SMILES, hydrogens last

## C[C@H](c1ccccc1)[S@@](C)=O

Energy above the relaxed shape: 6.040 eV

{"atoms": ["C", "C", "C", "C", "C", "C", "C", "C", "S", "C", "O", "H", "H", "H", "H", "H", "H", "H", "H", "H", "H", "H", "H"],
 "positions": [[0.812, -2.046, 1.166], [-0.102, -0.864, 1.046], [-0.179, -0.326, -0.35], [1.222, 0.141, -0.976], [1.139, 0.615, -2.255], [-0.074, 0.978, -2.869], [-1.238, 0.458, -2.374], [-1.239, -0.017, -0.979], [0.769, 0.27, 2.067], [-0.721, 1.537, 2.065], [0.453, -0.215, 3.476], [1.709, -2.142, 0.807], [0.128, -2.82, 0.443], [0.658, -2.51, 2.043], [-1.149, -1.031, 1.277], [2.111, -0.034, -0.401], [2.146, 0.999, -2.631], [-0.05, 1.331, -3.871], [-2.063, 0.722, -2.766], [-2.174, -0.241, -0.66], [-0.29, 2.424, 2.823], [-1.513, 1.197, 2.181], [-0.412, 2.13, 1.02]],
 "forces": [[-8.373, -3.005, -3.25], [0.978, 0.483, -2.063], [8.852, 0.763, 1.629], [-4.648, -1.864, 0.582], [3.132, 1.907, 0.96], [-0.076, -2.176, -0.593], [5.958, -0.145, 5.002], [-2.573, 1.096, -5.857], [-4.692, 2.217, 3.611], [18.523, 10.259, -3.825], [1.741, -0.401, -0.794], [5.046, 0.551, -1.947], [2.058, 1.353, 1.523], [0.066, -1.283, 3.397], [0.194, -0.298, 1.186], [0.321, -0.015, -0.18], [-1.606, -0.587, -0.077], [0.019, 0.625, -0.525], [-5.977, 1.342, -2.91], [-2.646, -0.723, 1.455], [-1.658, -2.766, -1.485], [-12.785, -5.803, 1.903], [-1.854, -1.532, 2.259]]}